Computed positions (Å), relaxed molecules. Atoms in the order of the SMILES, hydrogens last

## Cc1ccc([C@H](CC#N)c2ccccc2)cc1

atom x y z
C1 0.926 -4.641 0.946
C2 0.362 -3.303 0.560
C3 -0.170 -2.446 1.527
C4 -0.658 -1.196 1.183
C5 -0.640 -0.755 -0.143
C6 -1.142 0.640 -0.444
C7 -1.466 0.834 -1.936
C8 -2.147 2.105 -2.175
N9 -2.702 3.106 -2.340
C10 -0.170 1.705 0.028
C11 -0.644 2.871 0.626
C12 0.237 3.872 1.025
C13 1.603 3.716 0.827
C14 2.085 2.555 0.229
C15 1.204 1.556 -0.167
C16 -0.122 -1.612 -1.109
C17 0.372 -2.868 -0.760
H18 1.928 -4.531 1.361
H19 0.994 -5.302 0.084
H20 0.309 -5.125 1.702
H21 -0.201 -2.764 2.561
H22 -1.057 -0.545 1.950
H23 -2.075 0.781 0.108
H24 -2.111 0.029 -2.292
H25 -0.552 0.821 -2.529
H26 -1.709 3.002 0.771
H27 -0.147 4.770 1.486
H28 2.289 4.491 1.139
H29 3.147 2.425 0.076
H30 1.587 0.647 -0.612
H31 -0.094 -1.317 -2.150
H32 0.767 -3.515 -1.532

C6 [C@H]: H23, C7, C10 anticlockwise seen from C5

## [SiH3]c1ccc(-c2ccncc2)o1

atom x y z
Si1 2.430 2.820 1.334
C2 1.888 1.251 0.509
C3 2.581 0.258 -0.122
C4 1.627 -0.704 -0.564
C5 0.406 -0.237 -0.173
C6 -0.945 -0.751 -0.324
C7 -2.047 -0.060 0.177
C8 -3.314 -0.602 0.002
N9 -3.556 -1.756 -0.621
C10 -2.491 -2.411 -1.098
C11 -1.186 -1.961 -0.978
O12 0.549 0.947 0.479
H13 3.898 2.864 1.221
H14 2.029 2.825 2.753
H15 1.834 3.992 0.666
H16 3.648 0.224 -0.254
H17 1.821 -1.616 -1.098
H18 -1.920 0.880 0.693
H19 -4.181 -0.080 0.386
H20 -2.697 -3.346 -1.602
H21 -0.375 -2.545 -1.388